Bonds broken and formed, computed (isolated molecules, 298.15 K, bond dissociation enthalpies in kcal/mol, ±0.6 kcal/mol)

CCc1cccc(C(=O)NCC=O)c1 + Cl → O=CCNC(=O)c1cccc(CCl)c1 + C: ΔH 4.8 kcal/mol
  broken: C-C in CCc1cccc(C(=O)NCC=O)c1 77.9, Cl-H in Cl 103.0
  formed: C-Cl in O=CCNC(=O)c1cccc(CCl)c1 71.4, C-H in C 104.7

O=C(CCl)Nc1ncc[nH]1 + Cl → ClCl + CC(=O)Nc1ncc[nH]1: ΔH 25.8 kcal/mol
  broken: Cl-C in O=C(CCl)Nc1ncc[nH]1 78.3, Cl-H in Cl 103.0
  formed: Cl-Cl in ClCl 57.8, C-H in CC(=O)Nc1ncc[nH]1 97.7